Bonds broken and formed (calculated, gas phase, 298.15 K, bond dissociation enthalpies in kJ/mol, ±2 kJ/mol)

CC(CC(=O)O)OC(=O)CBr + [H][H] → CC(=O)O + CCOC(=O)CBr
Broken: C-C in CC(CC(=O)O)OC(=O)CBr 359, H-H in [H][H] 435
Formed: C-H in CC(=O)O 413, C-H in CCOC(=O)CBr 411
ΔH = 794 - 824 = -30 kJ/mol